Electron affinities of radicals, computed (isolated molecules, 298.15 K, machine-learned potential, ±0.02 eV)

{"radical": "[NH]C=Cc1ccco1", "anion": "[NH-]C=Cc1ccco1", "electron_affinity_ev": 1.491}
{"radical": "CN(C)CC(=O)[CH]O", "anion": "CN(C)CC(=O)[CH-]O", "electron_affinity_ev": 1.498}
{"radical": "CN(C)[CH]C(=O)CO", "anion": "CN(C)[CH-]C(=O)CO", "electron_affinity_ev": 1.498}
{"radical": "CN1CC(C(C)(C)C)[CH]C1=O", "anion": "CN1CC(C(C)(C)C)[CH-]C1=O", "electron_affinity_ev": 1.533}
{"radical": "CC(=O)C([NH])C(=O)OCCl", "anion": "CC(=O)C([NH-])C(=O)OCCl", "electron_affinity_ev": 1.860}
{"radical": "CC(=O)[C](N)C(=O)OCCl", "anion": "CC(=O)[C-](N)C(=O)OCCl", "electron_affinity_ev": 2.169}
{"radical": "[CH2]C(=O)Nc1nccc(C#N)n1", "anion": "[CH2-]C(=O)Nc1nccc(C#N)n1", "electron_affinity_ev": 2.327}
{"radical": "CN(C)CC(=O)C[O]", "anion": "CN(C)CC(=O)C[O-]", "electron_affinity_ev": 2.351}
{"radical": "[CH2]C(=O)Oc1ccc2ccc(SC)nc2c1", "anion": "[CH2-]C(=O)Oc1ccc2ccc(SC)nc2c1", "electron_affinity_ev": 2.389}
{"radical": "[CH2]C(=O)C(N)C(=O)OCCl", "anion": "[CH2-]C(=O)C(N)C(=O)OCCl", "electron_affinity_ev": 2.493}
{"radical": "CC(=O)[N]c1nccc(C#N)n1", "anion": "CC(=O)[N-]c1nccc(C#N)n1", "electron_affinity_ev": 3.585}